# Electron affinities of radicals (calculated, isolated molecules, 298.15 K, machine-learned potential, ±0.5 kcal/mol)

| radical | anion | electron affinity (kcal/mol) |
| --- | --- | --- |
| [C]#CN1CCC(F)C1 | [C-]#CN1CCC(F)C1 | 47.2 |
| CC1CCC([S])CC1 | CC1CCC([S-])CC1 | 48.6 |
| C[CH]C(N)=O | C[CH-]C(N)=O | 30.3 |
| CCC([NH])=O | CCC([NH-])=O | 63.4 |
| CC(CN)C[CH]C(=O)O | CC(CN)C[CH-]C(=O)O | 41.2 |
| CC(CN)CCC([O])=O | CC(CN)CCC(=O)[O-] | 79.8 |
| COC(=O)[C]1OCC1F | COC(=O)[C-]1OCC1F | 36.5 |
| CC[CH]C(=O)NCSC | CC[CH-]C(=O)NCSC | 36.9 |
| CCCC(=O)[N]CSC | CCCC(=O)[N-]CSC | 68.3 |
| [CH2]C(=O)CCC(O)CO | [CH2-]C(=O)CCC(O)CO | 59.4 |
| CC(=O)[CH]CC(O)CO | CC(=O)[CH-]CC(O)CO | 55.2 |
| CC(=O)CCC([O])CO | CC(=O)CCC([O-])CO | 64.3 |
| CC(=O)CCC(O)C[O] | CC(=O)CCC(O)C[O-] | 59.2 |
| [O]C(=O)C=CCCO | O=C([O-])C=CCCO | 89.8 |
| [O]CCC=CC(=O)O | O=C(O)C=CCC[O-] | 52.7 |
| CC(CC[O])C(F)(F)F | CC(CC[O-])C(F)(F)F | 52.5 |